Proton affinities of CCC(O)C(=O)Cc1ccc(OC)cc1, computed (isolated molecules, 298.15 K, ±3 kJ/mol):

ion formed	atom	proton affinity (kJ/mol)
CCC(O)C(=[OH+])Cc1ccc(OC)cc1	O	870.3
CCC(O)C(=O)Cc1ccc([OH+]C)cc1	O	784.8